Bond strengths (computed, isolated molecules, 298.15 K, some bonds left out, ±0.6 kcal/mol)

CN(Cc1ccccc1)C(=O)CS(C)(=O)=O:

bond,radicals formed,bond dissociation enthalpy (kcal/mol)
C-N,methyl radical ([CH3]) + CS(=O)(=O)CC(=O)[N]Cc1ccccc1,91.4
C-N,C[N]C(=O)CS(C)(=O)=O + benzyl radical ([CH2]c1ccccc1),79.7
C-C,[CH2]N(C)C(=O)CS(C)(=O)=O + phenyl radical ([c]1ccccc1),96.8
C-N,C[N]Cc1ccccc1 + CS(=O)(=O)C[C]=O,96.9
C-C,CN([C]=O)Cc1ccccc1 + [CH2]S(C)(=O)=O,89.3
C-S,[CH2]C(=O)N(C)Cc1ccccc1 + C[S](=O)=O,69.8
C-S,CN(Cc1ccccc1)C(=O)C[S](=O)=O + methyl radical ([CH3]),74.8
C-H,[CH2]N(Cc1ccccc1)C(=O)CS(C)(=O)=O + hydrogen atom ([H]),94.2
C-H,CN([CH]c1ccccc1)C(=O)CS(C)(=O)=O + hydrogen atom ([H]),86.8
C-H,CN(Cc1[c]cccc1)C(=O)CS(C)(=O)=O + hydrogen atom ([H]),113.3
C-H,CN(Cc1c[c]ccc1)C(=O)CS(C)(=O)=O + hydrogen atom ([H]),112.7
C-H,CN(Cc1cc[c]cc1)C(=O)CS(C)(=O)=O + hydrogen atom ([H]),112.9
C-H,CN(Cc1ccccc1)C(=O)[CH]S(C)(=O)=O + hydrogen atom ([H]),101.5
C-H,[CH2]S(=O)(=O)CC(=O)N(C)Cc1ccccc1 + hydrogen atom ([H]),104.6

CN(Cc1ccco1)C(=O)CCCO:

bond,radicals formed,bond dissociation enthalpy (kcal/mol)
C-N,methyl radical ([CH3]) + O=C(CCCO)[N]Cc1ccco1,92.2
C-C,[CH2]N(C)C(=O)CCCO + [c]1ccco1,105.2
C-N,C[N]Cc1ccco1 + O=[C]CCCO,94.6
C-C,CN([C]=O)Cc1ccco1 + [CH2]CCO,89.4
C-C,[CH2]C(=O)N(C)Cc1ccco1 + [CH2]CO,90.1
C-C,[CH2]CC(=O)N(C)Cc1ccco1 + [CH2]O,89.9
C-O,[CH2]CCC(=O)N(C)Cc1ccco1 + hydroxyl radical ([OH]),97.5
C-H,[CH2]N(Cc1ccco1)C(=O)CCCO + hydrogen atom ([H]),93.5
C-H,CN([CH]c1ccco1)C(=O)CCCO + hydrogen atom ([H]),83.9
C-H,CN(Cc1[c]cco1)C(=O)CCCO + hydrogen atom ([H]),121.4
C-H,CN(Cc1c[c]co1)C(=O)CCCO + hydrogen atom ([H]),119.9
C-H,CN(Cc1cc[c]o1)C(=O)CCCO + hydrogen atom ([H]),119.8
C-H,CN(Cc1ccco1)C(=O)[CH]CCO + hydrogen atom ([H]),94.6
C-H,CN(Cc1ccco1)C(=O)C[CH]CO + hydrogen atom ([H]),99.9
C-H,CN(Cc1ccco1)C(=O)CC[CH]O + hydrogen atom ([H]),93.9
O-H,CN(Cc1ccco1)C(=O)CCC[O] + hydrogen atom ([H]),106.6

CN(Cc1ccco1)C(=O)CS:

bond,radicals formed,bond dissociation enthalpy (kcal/mol)
C-N,methyl radical ([CH3]) + O=C(CS)[N]Cc1ccco1,89.5
C-N,C[N]C(=O)CS + [CH2]c1ccco1,74.1
C-C,[CH2]N(C)C(=O)CS + [c]1ccco1,104.2
C-N,C[N]Cc1ccco1 + O=[C]CS,92.3
C-C,CN([C]=O)Cc1ccco1 + [CH2]S,78.9
C-S,[CH2]C(=O)N(C)Cc1ccco1 + sulfanyl radical ([SH]),70.9
C-H,[CH2]N(Cc1ccco1)C(=O)CS + hydrogen atom ([H]),93.4
C-H,CN([CH]c1ccco1)C(=O)CS + hydrogen atom ([H]),84.3
C-H,CN(Cc1[c]cco1)C(=O)CS + hydrogen atom ([H]),120.2
C-H,CN(Cc1c[c]co1)C(=O)CS + hydrogen atom ([H]),119.8
C-H,CN(Cc1cc[c]o1)C(=O)CS + hydrogen atom ([H]),119.7
C-H,CN(Cc1ccco1)C(=O)[CH]S + hydrogen atom ([H]),84.7
S-H,CN(Cc1ccco1)C(=O)C[S] + hydrogen atom ([H]),87.8

CN(Cc1ccco1)C(=O)Cc1ccc(Cl)cc1:

bond,radicals formed,bond dissociation enthalpy (kcal/mol)
C-N,methyl radical ([CH3]) + O=C(Cc1ccc(Cl)cc1)[N]Cc1ccco1,89.1
C-N,C[N]C(=O)Cc1ccc(Cl)cc1 + [CH2]c1ccco1,75.5
C-C,[CH2]N(C)C(=O)Cc1ccc(Cl)cc1 + [c]1ccco1,105.9
C-N,C[N]Cc1ccco1 + O=[C]Cc1ccc(Cl)cc1,93.9
C-C,CN([C]=O)Cc1ccco1 + [CH2]c1ccc(Cl)cc1,74.4
C-C,[CH2]C(=O)N(C)Cc1ccco1 + Clc1cc[c]cc1,101.4
C-Cl,CN(Cc1ccco1)C(=O)Cc1cc[c]cc1 + chlorine atom ([Cl]),97.1
C-H,[CH2]N(Cc1ccco1)C(=O)Cc1ccc(Cl)cc1 + hydrogen atom ([H]),94.1
C-H,CN([CH]c1ccco1)C(=O)Cc1ccc(Cl)cc1 + hydrogen atom ([H]),83.9
C-H,CN(Cc1[c]cco1)C(=O)Cc1ccc(Cl)cc1 + hydrogen atom ([H]),120.6
C-H,CN(Cc1c[c]co1)C(=O)Cc1ccc(Cl)cc1 + hydrogen atom ([H]),119.8
C-H,CN(Cc1cc[c]o1)C(=O)Cc1ccc(Cl)cc1 + hydrogen atom ([H]),119.8
C-H,CN(Cc1ccco1)C(=O)[CH]c1ccc(Cl)cc1 + hydrogen atom ([H]),87.7
C-H,CN(Cc1ccco1)C(=O)Cc1[c]cc(Cl)cc1 + hydrogen atom ([H]),112.7
C-H,CN(Cc1ccco1)C(=O)Cc1c[c]c(Cl)cc1 + hydrogen atom ([H]),114.3

CN(Cc1cccs1)C(=O)CC1CC1:

bond,radicals formed,bond dissociation enthalpy (kcal/mol)
C-N,methyl radical ([CH3]) + O=C(CC1CC1)[N]Cc1cccs1,90.3
C-N,C[N]C(=O)CC1CC1 + [CH2]c1cccs1,75.2
C-C,[CH2]N(C)C(=O)CC1CC1 + [c]1cccs1,101.8
C-N,C[N]Cc1cccs1 + O=[C]CC1CC1,91.7
C-C,CN([C]=O)Cc1cccs1 + [CH2]C1CC1,82.8
C-C,[CH2]C(=O)N(C)Cc1cccs1 + [CH]1CC1,95.3
C-H,[CH2]N(Cc1cccs1)C(=O)CC1CC1 + hydrogen atom ([H]),92.9
C-H,CN([CH]c1cccs1)C(=O)CC1CC1 + hydrogen atom ([H]),84.3
C-H,CN(Cc1[c]ccs1)C(=O)CC1CC1 + hydrogen atom ([H]),115.2
C-H,CN(Cc1c[c]cs1)C(=O)CC1CC1 + hydrogen atom ([H]),115.3
C-H,CN(Cc1cc[c]s1)C(=O)CC1CC1 + hydrogen atom ([H]),117.2
C-H,CN(Cc1cccs1)C(=O)[CH]C1CC1 + hydrogen atom ([H]),91.3
C-H,CN(Cc1cccs1)C(=O)C[C]1CC1 + hydrogen atom ([H]),106.0
C-H,CN(Cc1cccs1)C(=O)CC1[CH]C1 + hydrogen atom ([H]),108.8

CN(Cc1cccs1)C(=O)CC1CO1:

bond,radicals formed,bond dissociation enthalpy (kcal/mol)
C-N,methyl radical ([CH3]) + O=C(CC1CO1)[N]Cc1cccs1,91.2
C-N,C[N]C(=O)CC1CO1 + [CH2]c1cccs1,75.8
C-C,[CH2]N(C)C(=O)CC1CO1 + [c]1cccs1,100.3
C-N,C[N]Cc1cccs1 + O=[C]CC1CO1,92.8
C-C,CN([C]=O)Cc1cccs1 + [CH2]C1CO1,83.5
C-C,[CH2]C(=O)N(C)Cc1cccs1 + [CH]1CO1,93.0
C-H,[CH2]N(Cc1cccs1)C(=O)CC1CO1 + hydrogen atom ([H]),92.8
C-H,CN([CH]c1cccs1)C(=O)CC1CO1 + hydrogen atom ([H]),83.7
C-H,CN(Cc1[c]ccs1)C(=O)CC1CO1 + hydrogen atom ([H]),115.2
C-H,CN(Cc1c[c]cs1)C(=O)CC1CO1 + hydrogen atom ([H]),115.4
C-H,CN(Cc1cc[c]s1)C(=O)CC1CO1 + hydrogen atom ([H]),117.4
C-H,CN(Cc1cccs1)C(=O)[CH]C1CO1 + hydrogen atom ([H]),93.4
C-H,CN(Cc1cccs1)C(=O)C[C]1CO1 + hydrogen atom ([H]),104.0
C-H,CN(Cc1cccs1)C(=O)CC1[CH]O1 + hydrogen atom ([H]),104.4

CN(Cc1cccs1)C(=O)COC(F)(F)F:

bond,radicals formed,bond dissociation enthalpy (kcal/mol)
C-N,methyl radical ([CH3]) + O=C(COC(F)(F)F)[N]Cc1cccs1,90.4
C-N,C[N]C(=O)COC(F)(F)F + [CH2]c1cccs1,75.7
C-C,[CH2]N(C)C(=O)COC(F)(F)F + [c]1cccs1,101.0
C-N,C[N]Cc1cccs1 + O=[C]COC(F)(F)F,92.8
C-C,CN([C]=O)Cc1cccs1 + [CH2]OC(F)(F)F,82.6
C-O,[CH2]C(=O)N(C)Cc1cccs1 + [O]C(F)(F)F,91.6
C-O,CN(Cc1cccs1)C(=O)C[O] + F[C](F)F,103.0
C-F,CN(Cc1cccs1)C(=O)CO[C](F)F + fluorine atom ([F]),128.2
C-H,[CH2]N(Cc1cccs1)C(=O)COC(F)(F)F + hydrogen atom ([H]),93.6
C-H,CN([CH]c1cccs1)C(=O)COC(F)(F)F + hydrogen atom ([H]),84.6
C-H,CN(Cc1[c]ccs1)C(=O)COC(F)(F)F + hydrogen atom ([H]),114.9
C-H,CN(Cc1c[c]cs1)C(=O)COC(F)(F)F + hydrogen atom ([H]),115.4
C-H,CN(Cc1cc[c]s1)C(=O)COC(F)(F)F + hydrogen atom ([H]),117.7
C-H,CN(Cc1cccs1)C(=O)[CH]OC(F)(F)F + hydrogen atom ([H]),94.3

COC(=O)CC(=O)N(C)CBr:

bond,radicals formed,bond dissociation enthalpy (kcal/mol)
C-O,methyl radical ([CH3]) + CN(CBr)C(=O)CC([O])=O,89.1
C-O,methoxy radical (C[O]) + CN(CBr)C(=O)C[C]=O,100.7
C-C,CO[C]=O + [CH2]C(=O)N(C)CBr,88.9
C-C,[CH2]C(=O)OC + CN([C]=O)CBr,82.0
C-N,COC(=O)C[C]=O + C[N]CBr,93.5
C-N,COC(=O)CC(=O)[N]CBr + methyl radical ([CH3]),92.8
C-N,C[N]C(=O)CC(=O)OC + [CH2]Br,92.3
C-Br,[CH2]N(C)C(=O)CC(=O)OC + bromine atom ([Br]),65.6
C-H,[CH2]OC(=O)CC(=O)N(C)CBr + hydrogen atom ([H]),99.9
C-H,COC(=O)[CH]C(=O)N(C)CBr + hydrogen atom ([H]),96.1
C-H,[CH2]N(CBr)C(=O)CC(=O)OC + hydrogen atom ([H]),95.4
C-H,COC(=O)CC(=O)N(C)[CH]Br + hydrogen atom ([H]),97.0